Tautomeric equilibria (computed, isolated molecules, 298.15 K, ±0.7 kcal/mol):

| tautomer A | tautomer B | ΔH (A to B) (kcal/mol) | ΔG (A to B) (kcal/mol) | B at equilibrium (%) |
| --- | --- | --- | --- | --- |
| NCNS(=O)(=O)c1cccc(C(N)=O)c1 | N=C(O)c1cccc(S(=O)(=O)NCN)c1 | 11.9 | 12.2 | <1 |